Bonds broken and formed, computed (gas phase, 298.15 K, bond dissociation enthalpies in kcal/mol, ±0.6 kcal/mol):

O=CC(COC(F)(F)F)C1CCC1 + O (water) -> O=CC(O)COC(F)(F)F + C1CCC1 (cyclobutane)
Broken: C-C in O=CC(COC(F)(F)F)C1CCC1 82.3, O-H in O (water) 118.6
Formed: C-O in O=CC(O)COC(F)(F)F 88.0, C-H in C1CCC1 (cyclobutane) 99.8
ΔH = 200.9 - 187.8 = 13.1 kcal/mol